Calculated positions (Å) and forces (eV/Å, ±0.009), a distorted molecule. Atoms in the order of the SMILES, hydrogens last

C[S@](=O)[C@H]1C=CCC[C@H]1c1ccc(F)cc1

Energy above the relaxed shape: 2.42 eV

atom x y z Fx Fy Fz
C1 3.01 -1.04 -1.21 4.52 2.40 1.72
S2 1.38 -0.56 -1.21 -2.75 1.33 -1.11
O3 1.38 0.75 -1.91 -0.09 -0.13 -0.44
C4 0.99 -0.14 0.51 5.78 -3.47 1.27
C5 2.17 0.70 1.08 -1.90 -1.04 -0.11
C6 1.89 1.91 1.50 2.25 2.66 1.31
C7 0.58 2.63 1.39 0.94 0.54 1.10
C8 -0.33 1.85 0.53 -2.42 0.41 -4.58
C9 -0.33 0.36 0.79 -0.41 1.44 -2.41
C10 -1.37 -0.48 0.15 -1.07 0.17 -2.04
C11 -1.86 -0.19 -1.11 1.09 4.14 -3.14
C12 -2.78 -0.89 -1.87 1.05 -2.33 4.44
C13 -3.18 -2.03 -1.19 -2.60 -1.19 -1.69
F14 -4.23 -2.77 -1.78 1.44 0.61 0.72
C15 -2.74 -2.46 0.04 -1.23 -1.44 0.18
C16 -1.85 -1.65 0.68 1.29 -0.24 2.44
H17 3.33 -1.36 -2.18 -0.27 -0.14 -0.60
H18 3.78 -0.14 -0.88 -2.21 -1.85 -0.99
H19 3.25 -1.79 -0.50 -0.17 -1.08 0.61
H20 1.18 -1.18 0.99 -0.65 1.28 -0.56
H21 3.14 0.27 1.31 -0.09 -0.19 -0.40
H22 2.77 2.52 1.95 -1.68 -1.05 -0.58
H23 0.17 2.78 2.43 0.34 0.06 -1.06
H24 0.84 3.61 0.93 -0.55 -0.41 0.44
H25 -0.03 2.01 -0.66 -0.50 -0.37 3.02
H26 -1.41 2.18 0.54 1.09 0.06 0.31
H27 -0.47 0.24 1.78 -0.40 -0.42 4.02
H28 -1.52 0.77 -1.70 -0.27 -1.73 1.66
H29 -3.14 -0.67 -2.79 -0.85 0.88 -2.46
H30 -3.17 -3.38 0.54 0.58 1.26 -0.84
H31 -1.47 -1.91 1.67 -0.27 -0.18 -0.26